**Effects of one substituent, computed (gas phase, 298.15 K, ±2 kJ/mol)**

Addition of methanol to the carbonyl group with CO:

substituent	molecule	product	reaction enthalpy (kJ/mol)
fluoromethyl	O=C(CCF)COC(F)(F)F	COC(O)(CCF)COC(F)(F)F	-56.7
H	CC(=O)COC(F)(F)F	COC(C)(O)COC(F)(F)F	-45.9
2-thienyl	O=C(COC(F)(F)F)Cc1cccs1	COC(O)(COC(F)(F)F)Cc1cccs1	-46.9
cyano	N#CCC(=O)COC(F)(F)F	COC(O)(CC#N)COC(F)(F)F	-57.8
amino	NCC(=O)COC(F)(F)F	COC(O)(CN)COC(F)(F)F	-60.6

Bond dissociation enthalpy:

substituent	molecule	product	bond dissociation enthalpy (kJ/mol)
cyano	CC(CC#N)CC(=O)O	CC([CH]C(=O)O)CC#N + [H]	399.9
vinyl	C=CCC(C)CC(=O)O	C=CCC(C)[CH]C(=O)O + [H]	395.6
acetoxy	CC(=O)OCC(C)CC(=O)O	CC(=O)OCC(C)[CH]C(=O)O + [H]	399.9
ethynyl	C#CCC(C)CC(=O)O	C#CCC(C)[CH]C(=O)O + [H]	397.8
benzyl	CC(CCc1ccccc1)CC(=O)O	CC([CH]C(=O)O)CCc1ccccc1 + [H]	393.6

Deprotonation enthalpy:

substituent	molecule	product	deprotonation enthalpy (kJ/mol)
hydroxy	O=S(=O)(CC(F)(F)F)NCO	O=S(=O)([CH-]C(F)(F)F)NCO	1424.9
tert-butyl	CC(C)(C)CNS(=O)(=O)CC(F)(F)F	CC(C)(C)CNS(=O)(=O)[CH-]C(F)(F)F	1452.3
vinyl	C=CCNS(=O)(=O)CC(F)(F)F	C=CCNS(=O)(=O)[CH-]C(F)(F)F	1447.3
methyl	CCNS(=O)(=O)CC(F)(F)F	CCNS(=O)(=O)[CH-]C(F)(F)F	1453.4
isopropyl	CC(C)CNS(=O)(=O)CC(F)(F)F	CC(C)CNS(=O)(=O)[CH-]C(F)(F)F	1452.9